**Enthalpies of homolysis (calculated, isolated molecules, 298.15 K, some bonds left out, from a machine-learned potential, ±2 kJ/mol)**

C#CC(O)C(=O)OCNC(C)=O:

{"bond": "C-H", "radicals_formed": "[C]#CC(O)C(=O)OCNC(C)=O + hydrogen atom, [H]", "enthalpy_of_homolysis_kj_per_mol": 558.2}
{"bond": "O-H", "radicals_formed": "C#CC([O])C(=O)OCNC(C)=O + hydrogen atom, [H]", "enthalpy_of_homolysis_kj_per_mol": 468.3}
{"bond": "N-H", "radicals_formed": "C#CC(O)C(=O)OC[N]C(C)=O + hydrogen atom, [H]", "enthalpy_of_homolysis_kj_per_mol": 468.3}
{"bond": "C-C", "radicals_formed": "[C]#C + CC(=O)NCOC(=O)[CH]O", "enthalpy_of_homolysis_kj_per_mol": 439.7}
{"bond": "C-O", "radicals_formed": "C#CC(O)[C]=O + CC(=O)NC[O]", "enthalpy_of_homolysis_kj_per_mol": 427.6}
{"bond": "C-H", "radicals_formed": "C#CC(O)C(=O)O[CH]NC(C)=O + hydrogen atom, [H]", "enthalpy_of_homolysis_kj_per_mol": 416.9}
{"bond": "C-N", "radicals_formed": "C#CC(O)C(=O)O[CH2] + CC([NH])=O", "enthalpy_of_homolysis_kj_per_mol": 416.6}
{"bond": "C-H", "radicals_formed": "C#CC(O)C(=O)OCNC([CH2])=O + hydrogen atom, [H]", "enthalpy_of_homolysis_kj_per_mol": 412.1}
{"bond": "C-N", "radicals_formed": "C#CC(O)C(=O)OC[NH] + acetyl radical, C[C]=O", "enthalpy_of_homolysis_kj_per_mol": 411.0}
{"bond": "C-C", "radicals_formed": "C#CC(O)C(=O)OCN[C]=O + methyl radical, [CH3]", "enthalpy_of_homolysis_kj_per_mol": 375.9}
{"bond": "C-O", "radicals_formed": "C#C[CH]C(=O)OCNC(C)=O + hydroxyl radical, [OH]", "enthalpy_of_homolysis_kj_per_mol": 327.6}
{"bond": "C-H", "radicals_formed": "C#C[C](O)C(=O)OCNC(C)=O + hydrogen atom, [H]", "enthalpy_of_homolysis_kj_per_mol": 324.0}
{"bond": "C-C", "radicals_formed": "C#C[CH]O + CC(=O)NCO[C]=O", "enthalpy_of_homolysis_kj_per_mol": 318.4}

C[N+](C)([O-])CCC(F)(F)F:

{"bond": "C-F", "radicals_formed": "C[N+](C)([O-])CC[C](F)F + fluorine atom, [F]", "enthalpy_of_homolysis_kj_per_mol": 533.7}
{"bond": "C-H", "radicals_formed": "[CH2][N+](C)([O-])CCC(F)(F)F + hydrogen atom, [H]", "enthalpy_of_homolysis_kj_per_mol": 426.9}
{"bond": "C-H", "radicals_formed": "C[N+](C)([O-])C[CH]C(F)(F)F + hydrogen atom, [H]", "enthalpy_of_homolysis_kj_per_mol": 425.3}
{"bond": "C-H", "radicals_formed": "C[N+](C)([O-])[CH]CC(F)(F)F + hydrogen atom, [H]", "enthalpy_of_homolysis_kj_per_mol": 420.2}
{"bond": "C-C", "radicals_formed": "[CH2]C[N+](C)(C)[O-] + F[C](F)F", "enthalpy_of_homolysis_kj_per_mol": 420.1}
{"bond": "C-C", "radicals_formed": "[CH2][N+](C)(C)[O-] + [CH2]C(F)(F)F", "enthalpy_of_homolysis_kj_per_mol": 389.6}

NCC(Cl)OC(F)(F)F:

{"bond": "C-F", "radicals_formed": "NCC(Cl)O[C](F)F + fluorine atom, [F]", "enthalpy_of_homolysis_kj_per_mol": 531.3}
{"bond": "N-H", "radicals_formed": "[NH]CC(Cl)OC(F)(F)F + hydrogen atom, [H]", "enthalpy_of_homolysis_kj_per_mol": 426.7}
{"bond": "C-H", "radicals_formed": "NC[C](Cl)OC(F)(F)F + hydrogen atom, [H]", "enthalpy_of_homolysis_kj_per_mol": 413.9}
{"bond": "C-O", "radicals_formed": "NCC([O])Cl + F[C](F)F", "enthalpy_of_homolysis_kj_per_mol": 410.5}
{"bond": "C-O", "radicals_formed": "NC[CH]Cl + [O]C(F)(F)F", "enthalpy_of_homolysis_kj_per_mol": 404.3}
{"bond": "C-H", "radicals_formed": "N[CH]C(Cl)OC(F)(F)F + hydrogen atom, [H]", "enthalpy_of_homolysis_kj_per_mol": 383.3}
{"bond": "C-N", "radicals_formed": "amino radical, [NH2] + [CH2]C(Cl)OC(F)(F)F", "enthalpy_of_homolysis_kj_per_mol": 368.5}
{"bond": "C-C", "radicals_formed": "[CH2]N + FC(F)(F)O[CH]Cl", "enthalpy_of_homolysis_kj_per_mol": 358.8}
{"bond": "C-Cl", "radicals_formed": "NC[CH]OC(F)(F)F + chlorine atom, [Cl]", "enthalpy_of_homolysis_kj_per_mol": 349.9}